Reaction thermochemistry (calculated, gas phase, 298.15 K, ±3 kJ/mol):

{"reaction": "COc1nnon1 + chlorine (ClCl) -> ClCOc1nnon1 + hydrogen chloride (Cl)", "type": "chlorination of a saturated carbon", "heat_of_reaction_kj_per_mol": -111.8}
{"reaction": "CC(C)C(C)N=O + methane (C) -> isobutane (CC(C)C) + CCN=O", "type": "exchange of groups with methane", "heat_of_reaction_kj_per_mol": 18.0}
{"reaction": "CC(C)C(C)N=O + methane (C) -> CC(C)N=O + propane (CCC)", "type": "exchange of groups with methane", "heat_of_reaction_kj_per_mol": 15.1}
{"reaction": "CC(C)C(C)N=O + chlorine (ClCl) -> CC(N=O)C(C)(C)Cl + hydrogen chloride (Cl)", "type": "chlorination of a saturated carbon", "heat_of_reaction_kj_per_mol": -133.3}
{"reaction": "CC(C)C(C)N=O + chlorine (ClCl) -> CC(C)C(CCl)N=O + hydrogen chloride (Cl)", "type": "chlorination of a saturated carbon", "heat_of_reaction_kj_per_mol": -109.7}
{"reaction": "c1nnc2c(n1)CCC2 + chlorine (ClCl) -> Clc1nnc2c(n1)CCC2 + hydrogen chloride (Cl)", "type": "chlorination of the aromatic ring", "heat_of_reaction_kj_per_mol": -119.2}
{"reaction": "c1nnc2c(n1)CCC2 + nitric acid (O[N+](=O)[O-]) -> O=[N+]([O-])c1nnc2c(n1)CCC2 + water (O)", "type": "nitration of the aromatic ring with nitric acid", "heat_of_reaction_kj_per_mol": -93.0}
{"reaction": "c1nnc2c(n1)CCC2 + chlorine (ClCl) -> ClC1Cc2ncnnc2C1 + hydrogen chloride (Cl)", "type": "chlorination of a saturated carbon", "heat_of_reaction_kj_per_mol": -123.2}
{"reaction": "c1nnc2c(n1)CCC2 + chlorine (ClCl) -> ClC1CCc2ncnnc21 + hydrogen chloride (Cl)", "type": "chlorination of a saturated carbon", "heat_of_reaction_kj_per_mol": -118.0}
{"reaction": "OC1CC1c1ccc(F)cc1 -> Fc1ccc(C2=CC2)cc1 + water (O)", "type": "loss of water", "heat_of_reaction_kj_per_mol": 120.2}
{"reaction": "OC1CC1c1ccc(F)cc1 -> O=C1CC1c1ccc(F)cc1 + hydrogen ([H][H])", "type": "loss of hydrogen from the alcohol", "heat_of_reaction_kj_per_mol": 124.8}
{"reaction": "OC1CC1c1ccc(F)cc1 + hydrogen ([H][H]) -> OCCCc1ccc(F)cc1", "type": "opening of the three-membered ring with hydrogen", "heat_of_reaction_kj_per_mol": -147.9}
{"reaction": "OC1CC1c1ccc(F)cc1 -> Fc1ccc(C2C=C2)cc1 + water (O)", "type": "loss of water", "heat_of_reaction_kj_per_mol": 145.8}